**Enthalpies of isomers, computed (gas phase, 298.15 K)**

C6H9NO2S (±0.8 kJ/mol)

| isomer | ΔH relative to the lowest isomer listed (kJ/mol) |
| --- | --- |
| CC#C[C@H]1C[N@]1S(C)(=O)=O | 0.0 |
| CC#C[C@H]1C[N@@]1S(C)(=O)=O | 11.3 |

C5H9BO5 (±2 kJ/mol)

| isomer | ΔH relative to the lowest isomer listed (kJ/mol) |
| --- | --- |
| CC(=O)OC/C(O)=C/B(O)O | 0.0 |
| COC(=O)C/C(O)=C/B(O)O | 7.1 |
| CC(=O)O[C@H](O)/C=C\B(O)O | 11.6 |
| COC(=O)[C@H](O)/C=C/B(O)O | 52.3 |
| O=C(/C=C/B(O)O)OCCO | 55.1 |
| O=C(/C=C/CO)OCB(O)O | 63.3 |

C14H17FO (±1.1 kJ/mol)

| isomer | ΔH relative to the lowest isomer listed (kJ/mol) |
| --- | --- |
| C=C[C@H](CF)OC/C=C/c1ccc(C)cc1 | 0.0 |
| C=C[C@H](CF)OC/C=C\c1ccc(C)cc1 | 8.8 |

C6H9FN2O2 (±0.9 kJ/mol)

| isomer | ΔH relative to the lowest isomer listed (kJ/mol) |
| --- | --- |
| C=C[C@H](CF)N/C=C\[N+](=O)[O-] | 0.0 |
| C=C[C@H](CF)N/C=C/[N+](=O)[O-] | 9.9 |

C13H14O (±1 kJ/mol)

| isomer | ΔH relative to the lowest isomer listed (kJ/mol) |
| --- | --- |
| C=C/C=C/[C@H](OC=C)c1ccccc1 | 0.0 |
| C=C/C=C\[C@H](OC=C)c1ccccc1 | 5.8 |

C12H11NOS (±1 kJ/mol)

| isomer | ΔH relative to the lowest isomer listed (kJ/mol) |
| --- | --- |
| O/N=C(\Cc1cccs1)c1ccccc1 | 0.0 |
| O/N=C(/Cc1cccs1)c1ccccc1 | 7.6 |

C5H8N2O3 (±0.8 kJ/mol)

| isomer | ΔH relative to the lowest isomer listed (kJ/mol) |
| --- | --- |
| NC(=O)[C@H]1C[C@@H](N)OC1=O | 0.0 |
| NC(=O)[C@H]1C[C@H](N)OC1=O | 2.5 |

C7H6ClN (±0.8 kJ/mol)

| isomer | ΔH relative to the lowest isomer listed (kJ/mol) |
| --- | --- |
| N#C[C@@H]1C=C[C@@H](Cl)C=C1 | 0.0 |
| N#C[C@@H]1C=C[C@H](Cl)C=C1 | 1.8 |